Molecules in contact (calculated, isolated molecules, best geometry found, against the relaxed molecules far apart, machine-learned potential, ±0.004 eV)

pair,energy gained on contact (eV),closest contact
COC (dimethyl ether) with COC (dimethyl ether),0.143,H···H 2.71 Å
CCN1CC1 with C1CO1 (ethylene oxide),0.209,H···H 2.59 Å
[OH-] (hydroxide) with CBr (bromomethane),0.732,O···H 1.72 Å
O=C(O)NCF with C1CCOC1 (tetrahydrofuran),0.534,H···O 1.66 Å
F (hydrogen fluoride) with Fc1ccccc1 (fluorobenzene),0.207,H···F 1.82 Å
COCOCN with CN (methylamine),0.152,H···N 2.21 Å
CC(=S)C(F)F with CC(N)=O (acetamide),0.228,F···H 2.15 Å
C/C=C/C[SiH3] with Cc1ccccc1 (toluene),0.199,H···H 2.69 Å
O=C[O-] (formate) with [H][H] (hydrogen),0.122,O···H 2.21 Å
C[N+](C)(C)C (tetramethylammonium) with CBr (bromomethane),0.302,H···Br 2.90 Å
CS[C@@H](C)CO with OC=O,0.518,O···H 1.70 Å
C[NH3+] (methylammonium) with CBr (bromomethane),0.521,H···Br 2.32 Å